Bond dissociation enthalpy by substituent (computed, gas phase, 298.15 K, ±0.5 kcal/mol)

{"substituent": "amino", "molecule": "Nc1cccc(C(=O)OCBr)c1", "product": "Nc1cccc(C(=O)O[CH]Br)c1 + [H]", "bond_dissociation_enthalpy_kcal_per_mol": 97.4}
{"substituent": "hydroxymethyl", "molecule": "O=C(OCBr)c1cccc(CO)c1", "product": "O=C(O[CH]Br)c1cccc(CO)c1 + [H]", "bond_dissociation_enthalpy_kcal_per_mol": 97.5}
{"substituent": "hydroxy", "molecule": "O=C(OCBr)c1cccc(O)c1", "product": "O=C(O[CH]Br)c1cccc(O)c1 + [H]", "bond_dissociation_enthalpy_kcal_per_mol": 97.5}
{"substituent": "acetamido", "molecule": "CC(=O)Nc1cccc(C(=O)OCBr)c1", "product": "CC(=O)Nc1cccc(C(=O)O[CH]Br)c1 + [H]", "bond_dissociation_enthalpy_kcal_per_mol": 97.9}
{"substituent": "methylthio", "molecule": "CSc1cccc(C(=O)OCBr)c1", "product": "CSc1cccc(C(=O)O[CH]Br)c1 + [H]", "bond_dissociation_enthalpy_kcal_per_mol": 98.6}
{"substituent": "aminomethyl", "molecule": "NCc1cccc(C(=O)OCBr)c1", "product": "NCc1cccc(C(=O)O[CH]Br)c1 + [H]", "bond_dissociation_enthalpy_kcal_per_mol": 98.9}
{"substituent": "formyl", "molecule": "O=Cc1cccc(C(=O)OCBr)c1", "product": "O=Cc1cccc(C(=O)O[CH]Br)c1 + [H]", "bond_dissociation_enthalpy_kcal_per_mol": 99.0}
{"substituent": "dimethylamino", "molecule": "CN(C)c1cccc(C(=O)OCBr)c1", "product": "CN(C)c1cccc(C(=O)O[CH]Br)c1 + [H]", "bond_dissociation_enthalpy_kcal_per_mol": 99.0}
{"substituent": "vinyl", "molecule": "C=Cc1cccc(C(=O)OCBr)c1", "product": "C=Cc1cccc(C(=O)O[CH]Br)c1 + [H]", "bond_dissociation_enthalpy_kcal_per_mol": 99.1}
{"substituent": "acetyl", "molecule": "CC(=O)c1cccc(C(=O)OCBr)c1", "product": "CC(=O)c1cccc(C(=O)O[CH]Br)c1 + [H]", "bond_dissociation_enthalpy_kcal_per_mol": 99.1}
{"substituent": "methyl", "molecule": "Cc1cccc(C(=O)OCBr)c1", "product": "Cc1cccc(C(=O)O[CH]Br)c1 + [H]", "bond_dissociation_enthalpy_kcal_per_mol": 99.1}
{"substituent": "isopropyl", "molecule": "CC(C)c1cccc(C(=O)OCBr)c1", "product": "CC(C)c1cccc(C(=O)O[CH]Br)c1 + [H]", "bond_dissociation_enthalpy_kcal_per_mol": 99.1}
{"substituent": "methoxy", "molecule": "COc1cccc(C(=O)OCBr)c1", "product": "COc1cccc(C(=O)O[CH]Br)c1 + [H]", "bond_dissociation_enthalpy_kcal_per_mol": 99.2}
{"substituent": "nitro", "molecule": "O=C(OCBr)c1cccc([N+](=O)[O-])c1", "product": "O=C(O[CH]Br)c1cccc([N+](=O)[O-])c1 + [H]", "bond_dissociation_enthalpy_kcal_per_mol": 99.2}
{"substituent": "bromo", "molecule": "O=C(OCBr)c1cccc(Br)c1", "product": "O=C(O[CH]Br)c1cccc(Br)c1 + [H]", "bond_dissociation_enthalpy_kcal_per_mol": 99.2}
{"substituent": "acetoxy", "molecule": "CC(=O)Oc1cccc(C(=O)OCBr)c1", "product": "CC(=O)Oc1cccc(C(=O)O[CH]Br)c1 + [H]", "bond_dissociation_enthalpy_kcal_per_mol": 99.2}
{"substituent": "ethynyl", "molecule": "C#Cc1cccc(C(=O)OCBr)c1", "product": "C#Cc1cccc(C(=O)O[CH]Br)c1 + [H]", "bond_dissociation_enthalpy_kcal_per_mol": 99.2}
{"substituent": "trifluoromethyl", "molecule": "O=C(OCBr)c1cccc(C(F)(F)F)c1", "product": "O=C(O[CH]Br)c1cccc(C(F)(F)F)c1 + [H]", "bond_dissociation_enthalpy_kcal_per_mol": 99.4}
{"substituent": "cyano", "molecule": "N#Cc1cccc(C(=O)OCBr)c1", "product": "N#Cc1cccc(C(=O)O[CH]Br)c1 + [H]", "bond_dissociation_enthalpy_kcal_per_mol": 99.4}
{"substituent": "methylsulfonyl", "molecule": "CS(=O)(=O)c1cccc(C(=O)OCBr)c1", "product": "CS(=O)(=O)c1cccc(C(=O)O[CH]Br)c1 + [H]", "bond_dissociation_enthalpy_kcal_per_mol": 99.6}

{"substituent": "H", "molecule": "CC(=O)OC(=O)CN", "product": "CC(=O)O[C]=O + [CH2]N", "bond_dissociation_enthalpy_kcal_per_mol": 82.7}
{"substituent": "tert-butyl", "molecule": "CC(C)(C)CC(=O)OC(=O)CN", "product": "CC(C)(C)CC(=O)O[C]=O + [CH2]N", "bond_dissociation_enthalpy_kcal_per_mol": 82.9}
{"substituent": "ethyl", "molecule": "CCCC(=O)OC(=O)CN", "product": "CCCC(=O)O[C]=O + [CH2]N", "bond_dissociation_enthalpy_kcal_per_mol": 83.0}
{"substituent": "dimethylphosphino", "molecule": "CP(C)CC(=O)OC(=O)CN", "product": "CP(C)CC(=O)O[C]=O + [CH2]N", "bond_dissociation_enthalpy_kcal_per_mol": 83.7}
{"substituent": "methoxy", "molecule": "COCC(=O)OC(=O)CN", "product": "COCC(=O)O[C]=O + [CH2]N", "bond_dissociation_enthalpy_kcal_per_mol": 84.4}
{"substituent": "methoxycarbonyl", "molecule": "COC(=O)CC(=O)OC(=O)CN", "product": "COC(=O)CC(=O)O[C]=O + [CH2]N", "bond_dissociation_enthalpy_kcal_per_mol": 84.7}

{"substituent": "vinyl", "molecule": "C=CCCCCCC(C)C", "product": "[CH2]C=C + [CH2]CCCC(C)C", "bond_dissociation_enthalpy_kcal_per_mol": 74.5}
{"substituent": "dimethylamino", "molecule": "CC(C)CCCCCN(C)C", "product": "[CH2]CCCC(C)C + [CH2]N(C)C", "bond_dissociation_enthalpy_kcal_per_mol": 80.7}
{"substituent": "methylthio", "molecule": "CSCCCCCC(C)C", "product": "[CH2]SC + [CH2]CCCC(C)C", "bond_dissociation_enthalpy_kcal_per_mol": 81.3}
{"substituent": "amino", "molecule": "CC(C)CCCCCN", "product": "[CH2]CCCC(C)C + [CH2]N", "bond_dissociation_enthalpy_kcal_per_mol": 81.8}
{"substituent": "formyl", "molecule": "CC(C)CCCCCC=O", "product": "[CH2]CCCC(C)C + [CH2]C=O", "bond_dissociation_enthalpy_kcal_per_mol": 82.5}
{"substituent": "acetamido", "molecule": "CC(=O)NCCCCCC(C)C", "product": "[CH2]NC(C)=O + [CH2]CCCC(C)C", "bond_dissociation_enthalpy_kcal_per_mol": 83.0}
{"substituent": "mercapto", "molecule": "CC(C)CCCCCS", "product": "[CH2]CCCC(C)C + [CH2]S", "bond_dissociation_enthalpy_kcal_per_mol": 83.0}
{"substituent": "cyano", "molecule": "CC(C)CCCCCC#N", "product": "[CH2]CCCC(C)C + [CH2]C#N", "bond_dissociation_enthalpy_kcal_per_mol": 83.6}
{"substituent": "methoxycarbonyl", "molecule": "COC(=O)CCCCCC(C)C", "product": "[CH2]C(=O)OC + [CH2]CCCC(C)C", "bond_dissociation_enthalpy_kcal_per_mol": 85.7}
{"substituent": "carboxy", "molecule": "CC(C)CCCCCC(=O)O", "product": "[CH2]CCCC(C)C + [CH2]C(=O)O", "bond_dissociation_enthalpy_kcal_per_mol": 86.1}
{"substituent": "cyclopropyl", "molecule": "CC(C)CCCCCC1CC1", "product": "[CH2]CCCC(C)C + [CH2]C1CC1", "bond_dissociation_enthalpy_kcal_per_mol": 86.2}
{"substituent": "carbamoyl", "molecule": "CC(C)CCCCCC(N)=O", "product": "[CH2]CCCC(C)C + [CH2]C(N)=O", "bond_dissociation_enthalpy_kcal_per_mol": 86.3}
{"substituent": "methyl", "molecule": "CCCCCCC(C)C", "product": "[CH2]C + [CH2]CCCC(C)C", "bond_dissociation_enthalpy_kcal_per_mol": 87.9}
{"substituent": "chloro", "molecule": "CC(C)CCCCCCl", "product": "[CH2]CCCC(C)C + [CH2]Cl", "bond_dissociation_enthalpy_kcal_per_mol": 88.7}
{"substituent": "tert-butyl", "molecule": "CC(C)CCCCCC(C)(C)C", "product": "[CH2]CCCC(C)C + [CH2]C(C)(C)C", "bond_dissociation_enthalpy_kcal_per_mol": 88.7}
{"substituent": "ethyl", "molecule": "CCCCCCCC(C)C", "product": "[CH2]CC + [CH2]CCCC(C)C", "bond_dissociation_enthalpy_kcal_per_mol": 88.8}
{"substituent": "bromo", "molecule": "CC(C)CCCCCBr", "product": "[CH2]CCCC(C)C + [CH2]Br", "bond_dissociation_enthalpy_kcal_per_mol": 89.9}
{"substituent": "nitro", "molecule": "CC(C)CCCCC[N+](=O)[O-]", "product": "[CH2]CCCC(C)C + [CH2][N+](=O)[O-]", "bond_dissociation_enthalpy_kcal_per_mol": 91.1}
{"substituent": "fluoro", "molecule": "CC(C)CCCCCF", "product": "[CH2]CCCC(C)C + [CH2]F", "bond_dissociation_enthalpy_kcal_per_mol": 91.9}
{"substituent": "methylsulfonyl", "molecule": "CC(C)CCCCCS(C)(=O)=O", "product": "[CH2]CCCC(C)C + [CH2]S(C)(=O)=O", "bond_dissociation_enthalpy_kcal_per_mol": 92.8}